# Deprotonation enthalpies, computed (gas phase, 298.15 K, ±3 kJ/mol)

## CC(=O)Nc1cc2cccc(C(F)(F)F)c2[nH]1

ion formed: atom; deprotonation enthalpy (kJ/mol)
- CC(=O)[N-]c1cc2cccc(C(F)(F)F)c2[nH]1: N; 1389.1
- CC(=O)Nc1cc2cccc(C(F)(F)F)c2[n-]1: N; 1406.5
- [CH2-]C(=O)Nc1cc2cccc(C(F)(F)F)c2[nH]1: C; 1479.0

## CC(=O)Nc1cc2cccc(C)c2[nH]1

- CC(=O)[N-]c1cc2cccc(C)c2[nH]1: N; 1412.2
- CC(=O)Nc1cc2cccc(C)c2[n-]1: N; 1429.0

## CC(=O)Nc1cc2cccc(C=O)c2[nH]1

- CC(=O)[N-]c1cc2cccc(C=O)c2[nH]1: N; 1399.6
- CC(=O)Nc1cc2cccc(C=O)c2[n-]1: N; 1406.2
- [CH2-]C(=O)Nc1cc2cccc(C=O)c2[nH]1: C; 1485.6

## CC(=O)Nc1cc2cccc(CN)c2[nH]1

- CC(=O)[N-]c1cc2cccc(CN)c2[nH]1: N; 1409.7
- CC(=O)Nc1cc2cccc(CN)c2[n-]1: N; 1416.2
- [CH2-]C(=O)Nc1cc2cccc(CN)c2[nH]1: C; 1494.1